Computed enthalpies of homolysis (isolated molecules, 298.15 K, ±0.02 eV):

**CS(=O)(=O)CSCCl**

| bond | radicals formed | enthalpy of homolysis (eV) |
| --- | --- | --- |
| C-S | C[S](=O)=O + [CH2]SCCl | 2.848 |
| C-S | [CH3] + O=[S](=O)CSCCl | 3.151 |
| C-S | CS(=O)(=O)C[S] + [CH2]Cl | 3.203 |
| C-Cl | [CH2]SCS(C)(=O)=O + [Cl] | 3.366 |
| C-S | [CH2]S(C)(=O)=O + [S]CCl | 3.387 |
| C-H | CS(=O)(=O)[CH]SCCl + [H] | 4.112 |
| C-H | CS(=O)(=O)CS[CH]Cl + [H] | 4.117 |
| C-H | [CH2]S(=O)(=O)CSCCl + [H] | 4.542 |

**CS(=O)(=O)CSCS**

| bond | radicals formed | enthalpy of homolysis (eV) |
| --- | --- | --- |
| C-S | C[S](=O)=O + [CH2]SCS | 2.865 |
| C-S | [CH2]SCS(C)(=O)=O + [SH] | 3.022 |
| C-S | CS(=O)(=O)C[S] + [CH2]S | 3.072 |
| C-S | [CH3] + O=[S](=O)CSCS | 3.140 |
| C-S | [CH2]S(C)(=O)=O + [S]CS | 3.386 |
| S-H | CS(=O)(=O)CSC[S] + [H] | 3.796 |
| C-H | CS(=O)(=O)CS[CH]S + [H] | 3.980 |
| C-H | CS(=O)(=O)[CH]SCS + [H] | 4.083 |
| C-H | [CH2]S(=O)(=O)CSCS + [H] | 4.547 |